## Bond strengths (calculated, isolated molecules, 298.15 K, from a machine-learned potential, ±2 kJ/mol)

### OCC=COC(F)(F)F

bond: radicals formed | bond dissociation enthalpy (kJ/mol)
C-O: [OH] (hydroxyl radical) + [CH2]C=COC(F)(F)F | 327.5
C-C: [CH2]O + [CH]=COC(F)(F)F | 421.4
C-O: [CH]=CCO + [O]C(F)(F)F | 458.0
C-O: [O]C=CCO + F[C](F)F | 330.6
C-F: OCC=CO[C](F)F + [F] (fluorine atom) | 535.0
O-H: [O]CC=COC(F)(F)F + [H] (hydrogen atom) | 443.3
C-H: O[CH]C=COC(F)(F)F + [H] (hydrogen atom) | 328.7
C-H: OC[C]=COC(F)(F)F + [H] (hydrogen atom) | 472.8
C-H: OCC=[C]OC(F)(F)F + [H] (hydrogen atom) | 474.7

### OCC=C[SiH3]

C-O: [OH] (hydroxyl radical) + [CH2]C=C[SiH3] | 329.8
C-C: [CH2]O + [CH]=C[SiH3] | 397.8
C-Si: [CH]=CCO + [SiH3] | 408.4
O-H: [O]CC=C[SiH3] + [H] (hydrogen atom) | 440.7
C-H: O[CH]C=C[SiH3] + [H] (hydrogen atom) | 332.4
C-H: OC[C]=C[SiH3] + [H] (hydrogen atom) | 447.1
C-H: OCC=[C][SiH3] + [H] (hydrogen atom) | 434.3
Si-H: OCC=C[SiH2] + [H] (hydrogen atom) | 378.3

### OCC=Cc1ccco1

C-O: [OH] (hydroxyl radical) + [CH2]C=Cc1ccco1 | 306.7
C-C: [CH2]O + [CH]=Cc1ccco1 | 416.6
C-C: [CH]=CCO + [c]1ccco1 | 531.3
O-H: [O]CC=Cc1ccco1 + [H] (hydrogen atom) | 439.5
C-H: O[CH]C=Cc1ccco1 + [H] (hydrogen atom) | 313.4
C-H: OC[C]=Cc1ccco1 + [H] (hydrogen atom) | 460.7
C-H: OCC=[C]c1ccco1 + [H] (hydrogen atom) | 439.3
C-H: OCC=Cc1[c]cco1 + [H] (hydrogen atom) | 502.9
C-H: OCC=Cc1c[c]co1 + [H] (hydrogen atom) | 502.3
C-H: OCC=Cc1cc[c]o1 + [H] (hydrogen atom) | 501.7

### OCCC=CC(F)(F)F

C-O: [OH] (hydroxyl radical) + [CH2]CC=CC(F)(F)F | 397.1
C-C: [CH2]O + [CH2]C=CC(F)(F)F | 306.2
C-C: [CH2]CO + [CH]=CC(F)(F)F | 434.9
C-C: [CH]=CCCO + F[C](F)F | 459.0
C-F: OCCC=C[C](F)F + [F] (fluorine atom) | 487.5
O-H: [O]CCC=CC(F)(F)F + [H] (hydrogen atom) | 443.0
C-H: O[CH]CC=CC(F)(F)F + [H] (hydrogen atom) | 401.0
C-H: OC[CH]C=CC(F)(F)F + [H] (hydrogen atom) | 367.4
C-H: OCC[C]=CC(F)(F)F + [H] (hydrogen atom) | 458.3
C-H: OCCC=[C]C(F)(F)F + [H] (hydrogen atom) | 476.5

### OCCC=CC1CC1

C-O: [OH] (hydroxyl radical) + [CH2]CC=CC1CC1 | 402.6
C-C: [CH2]O + [CH2]C=CC1CC1 | 299.7
C-C: [CH2]CO + [CH]=CC1CC1 | 427.1
C-C: [CH]=CCCO + [CH]1CC1 | 463.9
O-H: [O]CCC=CC1CC1 + [H] (hydrogen atom) | 445.8
C-H: O[CH]CC=CC1CC1 + [H] (hydrogen atom) | 399.3
C-H: OC[CH]C=CC1CC1 + [H] (hydrogen atom) | 362.9
C-H: OCC[C]=CC1CC1 + [H] (hydrogen atom) | 453.9
C-H: OCCC=[C]C1CC1 + [H] (hydrogen atom) | 450.3
C-H: OCCC=C[C]1CC1 + [H] (hydrogen atom) | 405.0
C-H: OCCC=CC1[CH]C1 + [H] (hydrogen atom) | 451.3

### SC=CC1CC1

C-S: [SH] (sulfanyl radical) + [CH]=CC1CC1 | 361.0
C-C: [CH]=CS + [CH]1CC1 | 462.0
S-H: [S]C=CC1CC1 + [H] (hydrogen atom) | 328.9
C-H: S[C]=CC1CC1 + [H] (hydrogen atom) | 438.1
C-H: SC=[C]C1CC1 + [H] (hydrogen atom) | 444.5
C-H: SC=C[C]1CC1 + [H] (hydrogen atom) | 384.8
C-H: SC=CC1[CH]C1 + [H] (hydrogen atom) | 452.6